Acidities of CNC(=O)C(N)N(C)C (calculated, isolated molecules, 298.15 K, ±0.5 kcal/mol):

ion formed: atom; deprotonation enthalpy (kcal/mol)
C[N-]C(=O)C(N)N(C)C: N; 357.7
CNC(=O)[C-](N)N(C)C: C; 377.7
CNC(=O)C([NH-])N(C)C: N; 377.9